Geometry and vibrations, computed (gas phase, Å, at the energy minimum)

C=C(/C=C\C)c1ccc(N)cc1, C11H13N

Vibrational wavenumbers, cm⁻¹: 41, 59, 92, 152, 175, 230, 261, 280, 281, 365, 390, 419, 440, 450, 523, 564, 620, 644, 660, 693, 754, 779, 787, 830, 841, 854, 910, 912, 960, 967, 976, 1000, 1032, 1066, 1092, 1113, 1124, 1146, 1200, 1265, 1297, 1308, 1331, 1356, 1405, 1438, 1449, 1469, 1494, 1499, 1558, 1623, 1655, 1661, 1673, 1693, 3032, 3090, 3129, 3140, 3151, 3160, 3169, 3170, 3188, 3192, 3243, 3566, 3669
Zero-point energy: 554.8 kJ/mol
Entropy at 298.15 K (vibrations below 60 cm^-1 counted as 60): 443.3 J/(mol K)
Rotational constants (GHz): 2.553, 0.457, 0.408

25
C=C(/C=C\C)c1ccc(N)cc1 C11H13N
C -0.31 -1.02 0.70
C 0.32 -3.83 -0.49
H 0.04 2.43 -2.39
C -0.92 -3.03 -0.68
N 0.40 4.46 -0.71
H 1.13 -3.24 -0.08
C 0.27 3.11 -0.37
C 0.08 1.39 1.32
C -0.14 0.82 -0.99
H 0.76 4.61 -1.65
H 0.93 -0.98 2.42
H -2.11 -1.33 -0.47
H 0.91 5.01 -0.04
C 0.27 -1.55 1.79
H 0.06 1.12 2.37
H 0.41 3.47 1.75
H -1.69 -3.47 -1.31
C 0.27 2.72 0.97
H 0.65 -4.25 -1.45
H 0.07 -2.58 2.07
C 0.06 2.14 -1.35
H -0.30 0.08 -1.76
C -0.12 0.41 0.35
H 0.15 -4.68 0.18
C -1.18 -1.81 -0.18

C=C(/C=C\C)c1cccs1, C9H10S

Vibrational wavenumbers, cm⁻¹: 40, 49, 126, 170, 182, 233, 284, 377, 387, 464, 505, 565, 583, 645, 704, 723, 751, 767, 784, 844, 872, 908, 910, 918, 963, 997, 1060, 1066, 1090, 1109, 1115, 1228, 1267, 1290, 1390, 1407, 1434, 1455, 1472, 1494, 1498, 1567, 1652, 1694, 3034, 3093, 3132, 3145, 3154, 3164, 3212, 3226, 3248, 3255
Zero-point energy: 422.9 kJ/mol
Entropy at 298.15 K (vibrations below 60 cm^-1 counted as 60): 412.7 J/(mol K)
Rotational constants (GHz): 2.575, 0.717, 0.602

20
C=C(/C=C\C)c1cccs1 C9H10S
C -0.75 -0.89 0.17
C 1.78 2.59 -0.21
C 2.19 1.27 0.35
H -0.79 0.13 -2.31
C -2.61 -2.21 0.61
S -0.89 -0.82 1.88
H -2.74 -2.10 2.81
C 1.55 0.10 0.23
H 1.95 -0.76 0.76
H -1.82 -1.88 -1.43
C 0.31 -0.14 -0.53
H -3.44 -2.86 0.39
C 0.15 0.28 -1.79
H 1.86 3.36 0.55
C -2.27 -1.83 1.88
H 2.43 2.88 -1.04
H 0.76 2.56 -0.58
C -1.74 -1.68 -0.37
H 0.95 0.76 -2.32
H 3.10 1.27 0.95

C=C(/C=C/C1CC1)C1CC1, C10H14

Vibrational wavenumbers, cm⁻¹: 42, 61, 102, 124, 173, 195, 267, 311, 366, 450, 480, 591, 618, 709, 746, 784, 807, 827, 832, 846, 868, 910, 914, 940, 959, 991, 998, 1032, 1049, 1053, 1081, 1082, 1119, 1122, 1136, 1139, 1204, 1204, 1224, 1230, 1290, 1297, 1334, 1411, 1423, 1457, 1472, 1472, 1515, 1516, 1657, 1700, 3143, 3144, 3146, 3149, 3150, 3152, 3155, 3157, 3158, 3231, 3234, 3243, 3246, 3247
Zero-point energy: 554.4 kJ/mol
Entropy at 298.15 K (vibrations below 60 cm^-1 counted as 60): 420.0 J/(mol K)
Rotational constants (GHz): 3.043, 0.631, 0.558

24
C=C(/C=C/C1CC1)C1CC1 C10H14
H -1.22 1.39 -0.19
C -1.82 -0.55 1.65
C 3.13 -0.08 -1.38
H 2.83 0.58 0.71
H -3.18 0.78 0.50
H 0.13 -1.14 0.87
C 0.69 0.74 -1.00
H 3.11 -1.21 0.54
C -3.01 -1.34 1.15
H 3.40 0.92 -1.69
C 2.81 -0.29 0.07
H 1.61 1.91 -2.50
H 1.33 -1.33 -1.18
H -3.51 -2.00 1.84
H 0.02 2.57 -1.81
H -3.70 0.49 2.22
C -0.46 0.61 -0.11
H 3.65 -0.87 -1.90
C 1.72 -0.34 -0.96
C -3.12 0.14 1.37
H -2.97 -1.68 0.12
C -0.64 -0.38 0.78
H -1.59 -0.71 2.70
C 0.78 1.80 -1.82